## Conformers (calculated, isolated molecules, atoms numbered as in the SMILES, hydrogens last, ±0.004 eV)

### CC(C)c1cc2cccc(S(C)(=O)=O)c2[nH]1

{"conformer": "1", "shape": "C1-C2-C4-C5 8°; C9-C10-S11-C12 -87°; hydrogen bond N16-H···O14 2.14 Å", "delta_e_ev": 0.000}
{"conformer": "2", "shape": "C1-C2-C4-C5 -115°; C9-C10-S11-C12 88°; hydrogen bond N16-H···O13 2.14 Å", "delta_e_ev": 0.001}
{"conformer": "3", "shape": "C1-C2-C4-C5 -122°; C9-C10-S11-C12 88°; hydrogen bond N16-H···O14 2.14 Å", "delta_e_ev": 0.007}

### CC#CC[C@H](O)[C@H](O)B(O)O

{"conformer": "1", "shape": "C3-C4-C5-O6 -54°; C4-C5-O6-H18 45°; C4-C5-C7-O8 65°; C5-C7-O8-H20 48°; C5-C7-B9-O10 -54°; hydrogen bond O8-H···O6 2.23 Å; hydrogen bond O11-H···O8 2.12 Å", "delta_e_ev": 0.000}
{"conformer": "2", "shape": "C3-C4-C5-O6 -55°; C4-C5-O6-H18 51°; C4-C5-C7-O8 -161°; C5-C7-O8-H20 158°; C5-C7-B9-O10 -75°; hydrogen bond O11-H···O8 2.24 Å", "delta_e_ev": 0.218}
{"conformer": "3", "shape": "C3-C4-C5-O6 -173°; C4-C5-O6-H18 -78°; C4-C5-C7-O8 64°; C5-C7-O8-H20 -121°; C5-C7-B9-O10 -63°; hydrogen bond O6-H···O8 2.26 Å; hydrogen bond O8-H···O11 2.16 Å", "delta_e_ev": 0.303}
{"conformer": "4", "shape": "C3-C4-C5-O6 -56°; C4-C5-O6-H18 52°; C4-C5-C7-O8 -157°; C5-C7-O8-H20 -95°; C5-C7-B9-O10 -69°; hydrogen bond O8-H···O11 2.21 Å", "delta_e_ev": 0.341}
{"conformer": "5", "shape": "C3-C4-C5-O6 59°; C4-C5-O6-H18 62°; C4-C5-C7-O8 -58°; C5-C7-O8-H20 163°; C5-C7-B9-O10 -153°", "delta_e_ev": 0.570}

### CC#CC[C@H](O)[C@@H](O)B(O)O

{"conformer": "1", "shape": "C3-C4-C5-O6 175°; C4-C5-O6-H18 -72°; C4-C5-C7-O8 58°; C5-C7-O8-H20 -81°; C5-C7-B9-O10 -124°; hydrogen bond O10-H···O8 2.15 Å", "delta_e_ev": 0.000}
{"conformer": "2", "shape": "C3-C4-C5-O6 -59°; C4-C5-O6-H18 53°; C4-C5-C7-O8 55°; C5-C7-O8-H20 -70°; C5-C7-B9-O10 60°; hydrogen bond O11-H···O8 2.14 Å", "delta_e_ev": 0.080}
{"conformer": "3", "shape": "C3-C4-C5-O6 -177°; C4-C5-O6-H18 -162°; C4-C5-C7-O8 166°; C5-C7-O8-H20 89°; C5-C7-B9-O10 -71°; hydrogen bond O6-H···O8 2.09 Å; hydrogen bond O8-H···O10 2.29 Å", "delta_e_ev": 0.105}

### CN(C)c1cccc(C(F)(F)NC(=O)c2ccccc2C#N)n1

{"conformer": "1", "shape": "C1-N2-C4-C5 -172°; C7-C8-C9-F10 70°; C8-C9-N12-C13 -180°; C9-N12-C13-O14 -1°; N12-C13-C15-C16 -151°; hydrogen bond N12-H···N23 2.08 Å", "delta_e_ev": 0.000}
{"conformer": "2", "shape": "C1-N2-C4-C5 164°; C7-C8-C9-F10 -106°; C8-C9-N12-C13 -51°; C9-N12-C13-O14 -13°; N12-C13-C15-C16 151°", "delta_e_ev": 0.040}
{"conformer": "3", "shape": "C1-N2-C4-C5 -13°; C7-C8-C9-F10 41°; C8-C9-N12-C13 172°; C9-N12-C13-O14 -161°; N12-C13-C15-C16 -107°; hydrogen bond N12-H···N23 2.08 Å", "delta_e_ev": 0.098}
{"conformer": "4", "shape": "C1-N2-C4-C5 13°; C7-C8-C9-F10 48°; C8-C9-N12-C13 178°; C9-N12-C13-O14 1°; N12-C13-C15-C16 -37°; hydrogen bond N12-H···N23 2.05 Å", "delta_e_ev": 0.107}

### CS(=O)(=O)c1cc(O)sn1

{"conformer": "1", "shape": "C1-S2-C5-C6 -179°; C6-C7-O8-H15 -1°", "delta_e_ev": 0.000}
{"conformer": "2", "shape": "C1-S2-C5-C6 -179°; C6-C7-O8-H15 179°", "delta_e_ev": 0.038}

### CS(=O)(=O)[C@]12CCCCC[C@@H]1CCSCC2

{"conformer": "1", "shape": "C1-S2-C5-C6 -53°", "delta_e_ev": 0.000}
{"conformer": "2", "shape": "C1-S2-C5-C6 -50°", "delta_e_ev": 0.081}
{"conformer": "3", "shape": "C1-S2-C5-C6 64°", "delta_e_ev": 0.112}
{"conformer": "4", "shape": "C1-S2-C5-C6 -56°", "delta_e_ev": 0.142}
{"conformer": "5", "shape": "C1-S2-C5-C6 -50°", "delta_e_ev": 0.179}